Computed reaction enthalpies from bond strengths (gas phase, 298.15 K, bond dissociation enthalpies in kJ/mol, ±2 kJ/mol):

NNC1CC(Cl)C1N + ClCl -> Cl + NNC1C(N)C(Cl)C1Cl; broken H-C in NNC1CC(Cl)C1N 424, Cl-Cl in ClCl 242; formed H-Cl in Cl 431, C-Cl in NNC1C(N)C(Cl)C1Cl 355; ΔH 666 - 786 = -120 kJ/mol